**Reaction energies (computed, gas phase, 298.15 K, ±0.4 kcal/mol)**

reaction: reaction enthalpy (kcal/mol); ΔG (kcal/mol)
C=C(C)C=O + [H][H] -> C=C(C)CO: -13.5; -5.0